Conformers, calculated (gas phase, atoms numbered as in the SMILES, hydrogens last, ±0.1 kcal/mol)

CN(C)C1CCN(Br)CC1:

conformer	shape	relative energy (kcal/mol)
1	C1-N2-C4-C5 179°; N2 on C4 equatorial; Br8 on N7 equatorial	0.00
2	C1-N2-C4-C5 -72°; N2 on C4 equatorial; Br8 on N7 equatorial	0.25
3	C1-N2-C4-C5 58°; N2 on C4 equatorial; Br8 on N7 axial	1.44
4	C1-N2-C4-C5 -71°; N2 on C4 equatorial; Br8 on N7 axial	1.49
5	C1-N2-C4-C5 -60°	6.43

CP(C)c1[nH]cc(C(=O)[C@@H]2C[C@H](N)S2)c1C#N:

conformer	shape	relative energy (kcal/mol)
1	C1-P2-C4-N5 129°; C6-C7-C8-O9 1°; C7-C8-C10-C11 -177°; C11-C12-N13-H30 -48°	0.00
2	C1-P2-C4-N5 129°; C6-C7-C8-O9 11°; C7-C8-C10-C11 176°; C11-C12-N13-H30 -58°	0.60
3	C1-P2-C4-N5 128°; C6-C7-C8-O9 176°; C7-C8-C10-C11 -176°; C11-C12-N13-H30 -171°	0.74
4	C1-P2-C4-N5 128°; C6-C7-C8-O9 177°; C7-C8-C10-C11 175°; C11-C12-N13-H30 -57°	0.87
5	C1-P2-C4-N5 20°; C6-C7-C8-O9 4°; C7-C8-C10-C11 -179°; C11-C12-N13-H30 -171°	2.46

CC#C/C(C)=C/Cc1ccccc1:

conformer	shape	relative energy (kcal/mol)
1	C4-C6-C7-C8 117°; C6-C7-C8-C9 -49°	0.00
2	C4-C6-C7-C8 -117°; C6-C7-C8-C9 -123°	0.01
3	C4-C6-C7-C8 119°; C6-C7-C8-C9 102°	0.16
4	C4-C6-C7-C8 -72°; C6-C7-C8-C9 -29°	0.76
5	C4-C6-C7-C8 -79°; C6-C7-C8-C9 -48°	0.90